Calculated bond strengths (isolated molecules, 298.15 K, machine-learned potential, ±1.8 kJ/mol)

**C#CCC(C)OC**

bond	radicals formed	bond dissociation enthalpy (kJ/mol)
C-C	C#C[CH2] + C[CH]OC	313.0
C-O	C#CCC(C)[O] + [CH3]	351.2
C-O	C#CC[CH]C + C[O]	364.1
C-C	C#CC[CH]OC + [CH3]	365.2
C-H	C#C[CH]C(C)OC + [H]	373.4
C-H	C#CCC(C)O[CH2] + [H]	399.9
C-H	C#CC[C](C)OC + [H]	400.8
C-H	C#CCC([CH2])OC + [H]	428.2
C-C	[C]#C + [CH2]C(C)OC	529.2
C-H	[C]#CCC(C)OC + [H]	557.5

**CCCB(O)O**

bond	radicals formed	bond dissociation enthalpy (kJ/mol)
C-C	[CH2]C + [CH2]B(O)O	348.3
C-C	[CH3] + [CH2]CB(O)O	364.9
C-H	CC[CH]B(O)O + [H]	393.6
C-H	C[CH]CB(O)O + [H]	404.8
C-H	[CH2]CCB(O)O + [H]	418.7
C-B	[CH2]CC + O[B]O	427.5
O-H	CCCB([O])O + [H]	473.9
B-O	CCC[B]O + [OH]	621.5